Conformers (computed, isolated molecules, atoms numbered as in the SMILES, hydrogens last, ±0.1 kcal/mol)

**C=C[C@H](O/C=C/C#CC)c1ccc(C)cc1**

conformer: shape, ΔE (kcal/mol)
1: C1-C2-C3-O4 -124°; C2-C3-O4-C5 165°; C3-O4-C5-C6 4°; C2-C3-C10-C11 -90°, 0.00
2: C1-C2-C3-O4 -124°; C2-C3-O4-C5 165°; C3-O4-C5-C6 4°; C2-C3-C10-C11 -89°, 0.01
3: C1-C2-C3-O4 -123°; C2-C3-O4-C5 166°; C3-O4-C5-C6 3°; C2-C3-C10-C11 83°, 0.01
4: C1-C2-C3-O4 -131°; C2-C3-O4-C5 78°; C3-O4-C5-C6 -2°; C2-C3-C10-C11 -89°, 0.88
5: C1-C2-C3-O4 -122°; C2-C3-O4-C5 69°; C3-O4-C5-C6 -177°; C2-C3-C10-C11 -71°, 1.12

**C=C[C@H](O/C=C\C#CC)c1ccc(C)cc1**

1: C1-C2-C3-O4 -124°; C2-C3-O4-C5 68°; C3-O4-C5-C6 -179°; C2-C3-C10-C11 -66°, 0.00
2: C1-C2-C3-O4 -124°; C2-C3-O4-C5 171°; C3-O4-C5-C6 163°; C2-C3-C10-C11 87°, 0.00
3: C1-C2-C3-O4 -124°; C2-C3-O4-C5 67°; C3-O4-C5-C6 180°; C2-C3-C10-C11 -68°, 0.01
4: C1-C2-C3-O4 -122°; C2-C3-O4-C5 68°; C3-O4-C5-C6 -180°; C2-C3-C10-C11 -82°, 0.11
5: C1-C2-C3-O4 -124°; C2-C3-O4-C5 159°; C3-O4-C5-C6 3°; C2-C3-C10-C11 -75°, 0.26

**C=C[C@H](O/C=C\C#N)C(C)=O**

1: C1-C2-C3-O4 8°; C2-C3-O4-C5 78°; C3-O4-C5-C6 -176°; C2-C3-C9-C10 100°, 0.00
2: C1-C2-C3-O4 4°; C2-C3-O4-C5 164°; C3-O4-C5-C6 169°; C2-C3-C9-C10 92°, 0.39
3: C1-C2-C3-O4 8°; C2-C3-O4-C5 169°; C3-O4-C5-C6 -5°; C2-C3-C9-C10 -66°, 0.59
4: C1-C2-C3-O4 -130°; C2-C3-O4-C5 67°; C3-O4-C5-C6 180°; C2-C3-C9-C10 89°, 1.17
5: C1-C2-C3-O4 -139°; C2-C3-O4-C5 166°; C3-O4-C5-C6 161°; C2-C3-C9-C10 80°, 1.68

**C=C[C@H](O/C=C/C#N)C(N)=O**

1: C1-C2-C3-O4 -1°; C2-C3-O4-C5 165°; C3-O4-C5-C6 5°; C2-C3-C9-N10 91°; C3-C9-N10-H18 -177°, 0.00
2: C1-C2-C3-O4 1°; C2-C3-O4-C5 80°; C3-O4-C5-C6 -176°; C2-C3-C9-N10 119°; C3-C9-N10-H18 -179°, 0.50
3: C1-C2-C3-O4 -142°; C2-C3-O4-C5 75°; C3-O4-C5-C6 -2°; C2-C3-C9-N10 107°; C3-C9-N10-H18 10°, 0.79
4: C1-C2-C3-O4 -125°; C2-C3-O4-C5 68°; C3-O4-C5-C6 -179°; C2-C3-C9-N10 107°; C3-C9-N10-H18 177°, 1.30
5: C1-C2-C3-O4 -130°; C2-C3-O4-C5 165°; C3-O4-C5-C6 178°; C2-C3-C9-N10 95°; C3-C9-N10-H18 5°, 2.12

**C=C[C@H](O/C=C\C#N)C(N)=O**

1: C1-C2-C3-O4 3°; C2-C3-O4-C5 78°; C3-O4-C5-C6 180°; C2-C3-C9-N10 117°; C3-C9-N10-H18 -179°, 0.00
2: C1-C2-C3-O4 -126°; C2-C3-O4-C5 68°; C3-O4-C5-C6 -178°; C2-C3-C9-N10 108°; C3-C9-N10-H18 9°, 0.81
3: C1-C2-C3-O4 -125°; C2-C3-O4-C5 173°; C3-O4-C5-C6 -13°; C2-C3-C9-N10 -98°; C3-C9-N10-H18 -29°, 2.51
4: C1-C2-C3-O4 7°; C2-C3-O4-C5 81°; C3-O4-C5-C6 -1°; C2-C3-C9-N10 117°; C3-C9-N10-H18 1°, 2.56

**C=C[C@H](O/C=C/C#N)OC(F)(F)F**

1: C1-C2-C3-O4 131°; C2-C3-O4-C5 -59°; C3-O4-C5-C6 -178°; C2-C3-O9-C10 -152°; C3-O9-C10-F11 180°, 0.00
2: C1-C2-C3-O4 -126°; C2-C3-O4-C5 173°; C3-O4-C5-C6 178°; C2-C3-O9-C10 -107°; C3-O9-C10-F11 178°, 0.81
3: C1-C2-C3-O4 -111°; C2-C3-O4-C5 -63°; C3-O4-C5-C6 170°; C2-C3-O9-C10 -152°; C3-O9-C10-F11 61°, 1.15
4: C1-C2-C3-O4 144°; C2-C3-O4-C5 -61°; C3-O4-C5-C6 -9°; C2-C3-O9-C10 -151°; C3-O9-C10-F11 60°, 1.16
5: C1-C2-C3-O4 -9°; C2-C3-O4-C5 168°; C3-O4-C5-C6 174°; C2-C3-O9-C10 -108°; C3-O9-C10-F11 -62°, 1.20